Bonds broken and formed (computed, gas phase, 298.15 K, bond dissociation enthalpies in kJ/mol, machine-learned potential, ±2 kJ/mol)

CSCC(C)CC(C)C + hydrogen chloride, Cl -> CSCCl + CCCC(C)C; broken C-C in CSCC(C)CC(C)C 334.3, Cl-H in hydrogen chloride, Cl 431.1; formed C-Cl in CSCCl 318.0, C-H in CCCC(C)C 410.8; ΔH 765.4 - 728.8 = 36.6 kJ/mol